Conformers, computed (isolated molecules, atoms numbered as in the SMILES, hydrogens last, ±0.4 kJ/mol):

COc1c(N)cccc1S(=O)(=O)[C@]12CCC[C@H]1NCC2:

{"conformer": "1", "shape": "C1-O2-C3-C4 -87°; C3-C4-N5-H24 -157°; C8-C9-S10-O11 147°; C9-S10-C13-C14 50°", "relative_energy_kj_per_mol": 0.00}
{"conformer": "2", "shape": "C1-O2-C3-C4 -86°; C3-C4-N5-H24 -157°; C8-C9-S10-O11 142°; C9-S10-C13-C14 -68°", "relative_energy_kj_per_mol": 0.92}
{"conformer": "3", "shape": "C1-O2-C3-C4 -86°; C3-C4-N5-H24 -27°; C8-C9-S10-O11 142°; C9-S10-C13-C14 -67°", "relative_energy_kj_per_mol": 4.36}
{"conformer": "4", "shape": "C1-O2-C3-C4 90°; C3-C4-N5-H24 -150°; C8-C9-S10-O11 -17°; C9-S10-C13-C14 171°", "relative_energy_kj_per_mol": 7.77}
{"conformer": "5", "shape": "C1-O2-C3-C4 -86°; C3-C4-N5-H24 -157°; C8-C9-S10-O11 145°; C9-S10-C13-C14 -65°", "relative_energy_kj_per_mol": 10.63}

CC#CCBc1ccco1:

{"conformer": "1", "shape": "C3-C4-B5-C6 96°; C4-B5-C6-C7 -175°", "relative_energy_kj_per_mol": 0.00}
{"conformer": "2", "shape": "C3-C4-B5-C6 -180°; C4-B5-C6-C7 -180°", "relative_energy_kj_per_mol": 1.28}
{"conformer": "3", "shape": "C3-C4-B5-C6 -99°; C4-B5-C6-C7 -4°", "relative_energy_kj_per_mol": 2.70}
{"conformer": "4", "shape": "C3-C4-B5-C6 180°; C4-B5-C6-C7 0°", "relative_energy_kj_per_mol": 6.25}

CC(=O)[C@]1(Br)S[C@]2(C(=O)O)[C@H](F)S[C@H](O)C[C@H]21:

{"conformer": "1", "shape": "C1-C2-C4-Br5 76°; S6-C7-C8-O9 96°; C7-C8-O10-H21 178°; S13-C14-O15-H24 39°; S6 on C7 equatorial; C8 on C7 axial; F12 on C11 axial; O15 on C14 axial; C4 on C17 equatorial", "relative_energy_kj_per_mol": 0.00}
{"conformer": "2", "shape": "C1-C2-C4-Br5 -80°; S6-C7-C8-O9 97°; C7-C8-O10-H21 177°; S13-C14-O15-H24 37°; S6 on C7 equatorial; C8 on C7 axial; F12 on C11 axial; O15 on C14 axial; C4 on C17 equatorial", "relative_energy_kj_per_mol": 2.44}
{"conformer": "3", "shape": "C1-C2-C4-Br5 77°; S6-C7-C8-O9 -83°; C7-C8-O10-H21 -176°; S13-C14-O15-H24 37°; S6 on C7 equatorial; C8 on C7 axial; F12 on C11 axial; O15 on C14 axial; C4 on C17 equatorial", "relative_energy_kj_per_mol": 5.20}
{"conformer": "4", "shape": "C1-C2-C4-Br5 68°; S6-C7-C8-O9 -84°; C7-C8-O10-H21 -176°; S13-C14-O15-H24 38°; S6 on C7 equatorial; C8 on C7 axial; F12 on C11 axial; O15 on C14 axial; C4 on C17 equatorial", "relative_energy_kj_per_mol": 5.56}
{"conformer": "5", "shape": "C1-C2-C4-Br5 -82°; S6-C7-C8-O9 -85°; C7-C8-O10-H21 -175°; S13-C14-O15-H24 35°; S6 on C7 equatorial; C8 on C7 axial; F12 on C11 axial; O15 on C14 axial; C4 on C17 equatorial", "relative_energy_kj_per_mol": 8.42}

CC(=O)[C@]1(Br)S[C@]2(C(=O)O)[C@@H]1C[C@@H](O)S[C@H]2F:

{"conformer": "1", "shape": "C1-C2-C4-Br5 96°; S6-C7-C8-O9 -82°; C7-C8-O10-H21 -177°; C12-C13-O14-H26 53°; S6 on C7 equatorial; C8 on C7 axial; C4 on C11 equatorial; O14 on C13 equatorial; F17 on C16 equatorial", "relative_energy_kj_per_mol": 0.00}
{"conformer": "2", "shape": "C1-C2-C4-Br5 97°; S6-C7-C8-O9 -77°; C7-C8-O10-H21 9°; C12-C13-O14-H26 51°; S6 on C7 equatorial; C8 on C7 axial; C4 on C11 equatorial; O14 on C13 equatorial; F17 on C16 equatorial", "relative_energy_kj_per_mol": 1.68}
{"conformer": "3", "shape": "C1-C2-C4-Br5 -78°; S6-C7-C8-O9 -87°; C7-C8-O10-H21 -176°; C12-C13-O14-H26 -172°; S6 on C7 equatorial; C8 on C7 axial; C4 on C11 equatorial; O14 on C13 equatorial; F17 on C16 equatorial", "relative_energy_kj_per_mol": 4.92}
{"conformer": "4", "shape": "C1-C2-C4-Br5 90°; S6-C7-C8-O9 108°; C7-C8-O10-H21 -180°; C12-C13-O14-H26 165°", "relative_energy_kj_per_mol": 5.14}
{"conformer": "5", "shape": "C1-C2-C4-Br5 97°; S6-C7-C8-O9 -76°; C7-C8-O10-H21 8°; C12-C13-O14-H26 -167°; S6 on C7 equatorial; C8 on C7 axial; C4 on C11 equatorial; O14 on C13 equatorial; F17 on C16 equatorial", "relative_energy_kj_per_mol": 6.92}

CCC(=O)Cc1ccc(F)cc1:

{"conformer": "1", "shape": "C1-C2-C3-O4 -7°; C2-C3-C5-C6 -79°; C3-C5-C6-C7 114°", "relative_energy_kj_per_mol": 0.00}
{"conformer": "2", "shape": "C1-C2-C3-O4 -59°; C2-C3-C5-C6 -68°; C3-C5-C6-C7 111°", "relative_energy_kj_per_mol": 4.13}
{"conformer": "3", "shape": "C1-C2-C3-O4 0°; C2-C3-C5-C6 -180°; C3-C5-C6-C7 -89°", "relative_energy_kj_per_mol": 4.66}
{"conformer": "4", "shape": "C1-C2-C3-O4 -96°; C2-C3-C5-C6 79°; C3-C5-C6-C7 -113°", "relative_energy_kj_per_mol": 5.01}
{"conformer": "5", "shape": "C1-C2-C3-O4 -117°; C2-C3-C5-C6 63°; C3-C5-C6-C7 -113°", "relative_energy_kj_per_mol": 5.85}

CN(C)c1ccc(C=O)nc1:

{"conformer": "1", "shape": "C1-N2-C4-C5 15°; C6-C7-C8-O9 0°", "relative_energy_kj_per_mol": 0.00}
{"conformer": "2", "shape": "C1-N2-C4-C5 14°; C6-C7-C8-O9 -179°", "relative_energy_kj_per_mol": 17.74}